A relaxed molecule, calculated positions (pm). Atoms in the order of the SMILES, hydrogens last

**C=CCC/C(=N/C)C(C)=O**

Angles: C1–C2–C3 126°, C2–C3–C4 116°, C3–C4–C5 114°, C4–C5–N6 120°, C4–C5–C8 115°, N6–C5–C8 125°, C5–N6–C7 120°, C5–C8–C9 117°, C5–C8–O10 120°, C9–C8–O10 123°

| atom | x (pm) | y (pm) | z (pm) |
| --- | --- | --- | --- |
| C1 | -164.9 | -31.4 | 183.7 |
| C2 | -157.9 | -141.5 | 109.0 |
| C3 | -33.1 | -200.8 | 50.5 |
| C4 | 94.7 | -120.0 | 71.5 |
| C5 | 96.6 | 12.8 | 0.7 |
| N6 | 130.0 | 118.4 | 62.9 |
| C7 | 140.5 | 244.4 | -8.8 |
| C8 | 63.3 | 6.8 | -147.6 |
| C9 | -70.1 | 61.0 | -190.5 |
| O10 | 141.4 | -45.1 | -224.4 |
| H11 | -260.0 | 2.3 | 222.6 |
| H12 | -77.6 | 27.7 | 208.0 |
| H13 | -249.4 | -196.2 | 88.2 |
| H14 | -18.8 | -300.4 | 93.0 |
| H15 | -48.6 | -218.1 | -56.6 |
| H16 | 113.2 | -101.5 | 177.3 |
| H17 | 178.6 | -177.9 | 32.3 |
| H18 | 136.4 | 236.3 | -117.7 |
| H19 | 61.2 | 310.9 | 25.4 |
| H20 | 235.2 | 290.6 | 18.2 |
| H21 | -148.8 | 3.4 | -141.5 |
| H22 | -82.0 | 164.2 | -157.6 |
| H23 | -79.8 | 54.0 | -298.5 |